## Bond dissociation enthalpies (calculated, gas phase, 298.15 K, some bonds left out, from a machine-learned potential, ±0.02 eV)

### CCC(N)C(=O)OCCO

| bond | radicals formed | bond dissociation enthalpy (eV) |
| --- | --- | --- |
| C-C | [CH2]C (ethyl radical) + N[CH]C(=O)OCCO | 3.049 |
| C-H | CC[C](N)C(=O)OCCO + [H] (hydrogen atom) | 3.428 |
| C-N | CC[CH]C(=O)OCCO + [NH2] (amino radical) | 3.513 |
| C-C | CC[CH]N + O=[C]OCCO | 3.786 |
| C-C | [CH2]OC(=O)C(N)CC + [CH2]O | 3.794 |
| C-C | [CH3] (methyl radical) + [CH2]C(N)C(=O)OCCO | 3.930 |
| C-H | CCC(N)C(=O)OC[CH]O + [H] (hydrogen atom) | 3.961 |
| C-O | [CH2]COC(=O)C(N)CC + [OH] (hydroxyl radical) | 4.155 |
| C-O | CCC(N)[C]=O + [O]CCO | 4.313 |
| C-H | CCC(N)C(=O)O[CH]CO + [H] (hydrogen atom) | 4.317 |
| C-H | C[CH]C(N)C(=O)OCCO + [H] (hydrogen atom) | 4.346 |
| C-H | [CH2]CC(N)C(=O)OCCO + [H] (hydrogen atom) | 4.398 |
| N-H | CCC([NH])C(=O)OCCO + [H] (hydrogen atom) | 4.405 |
| O-H | CCC(N)C(=O)OCC[O] + [H] (hydrogen atom) | 4.650 |

### CCC(N)C(=O)OCCc1ccccc1

| bond | radicals formed | bond dissociation enthalpy (eV) |
| --- | --- | --- |
| C-C | [CH2]C (ethyl radical) + N[CH]C(=O)OCCc1ccccc1 | 3.042 |
| C-C | [CH2]OC(=O)C(N)CC + [CH2]c1ccccc1 (benzyl radical) | 3.380 |
| C-H | CC[C](N)C(=O)OCCc1ccccc1 + [H] (hydrogen atom) | 3.426 |
| C-N | CC[CH]C(=O)OCCc1ccccc1 + [NH2] (amino radical) | 3.488 |
| C-C | CC[CH]N + O=[C]OCCc1ccccc1 | 3.768 |
| C-H | CCC(N)C(=O)OC[CH]c1ccccc1 + [H] (hydrogen atom) | 3.898 |
| C-C | [CH3] (methyl radical) + [CH2]C(N)C(=O)OCCc1ccccc1 | 3.913 |
| C-H | CCC(N)C(=O)O[CH]Cc1ccccc1 + [H] (hydrogen atom) | 4.290 |
| C-H | C[CH]C(N)C(=O)OCCc1ccccc1 + [H] (hydrogen atom) | 4.312 |
| C-O | CCC(N)[C]=O + [O]CCc1ccccc1 | 4.320 |
| N-H | CCC([NH])C(=O)OCCc1ccccc1 + [H] (hydrogen atom) | 4.371 |
| C-H | [CH2]CC(N)C(=O)OCCc1ccccc1 + [H] (hydrogen atom) | 4.395 |
| C-C | [CH2]COC(=O)C(N)CC + [c]1ccccc1 (phenyl radical) | 4.508 |
| C-H | CCC(N)C(=O)OCCc1c[c]ccc1 + [H] (hydrogen atom) | 4.883 |
| C-H | CCC(N)C(=O)OCCc1cc[c]cc1 + [H] (hydrogen atom) | 4.894 |
| C-H | CCC(N)C(=O)OCCc1[c]cccc1 + [H] (hydrogen atom) | 4.902 |

### CCC(N)C(=O)OCCl

| bond | radicals formed | bond dissociation enthalpy (eV) |
| --- | --- | --- |
| C-C | [CH2]C (ethyl radical) + N[CH]C(=O)OCCl | 3.080 |
| C-H | CC[C](N)C(=O)OCCl + [H] (hydrogen atom) | 3.479 |
| C-N | CC[CH]C(=O)OCCl + [NH2] (amino radical) | 3.480 |
| C-Cl | [CH2]OC(=O)C(N)CC + [Cl] (chlorine atom) | 3.588 |
| C-C | CC[CH]N + O=[C]OCCl | 3.824 |
| C-C | [CH3] (methyl radical) + [CH2]C(N)C(=O)OCCl | 3.958 |
| C-O | CCC(N)[C]=O + [O]CCl | 4.168 |
| C-H | CCC(N)C(=O)O[CH]Cl + [H] (hydrogen atom) | 4.285 |
| C-H | C[CH]C(N)C(=O)OCCl + [H] (hydrogen atom) | 4.332 |
| N-H | CCC([NH])C(=O)OCCl + [H] (hydrogen atom) | 4.390 |
| C-H | [CH2]CC(N)C(=O)OCCl + [H] (hydrogen atom) | 4.434 |

### CCC(N)C(=O)OCF

| bond | radicals formed | bond dissociation enthalpy (eV) |
| --- | --- | --- |
| C-C | [CH2]C (ethyl radical) + N[CH]C(=O)OCF | 3.003 |
| C-H | CC[C](N)C(=O)OCF + [H] (hydrogen atom) | 3.396 |
| C-N | CC[CH]C(=O)OCF + [NH2] (amino radical) | 3.474 |
| C-C | CC[CH]N + O=[C]OCF | 3.783 |
| C-C | [CH3] (methyl radical) + [CH2]C(N)C(=O)OCF | 3.925 |
| C-O | CCC(N)[C]=O + [O]CF | 4.076 |
| C-H | C[CH]C(N)C(=O)OCF + [H] (hydrogen atom) | 4.329 |
| C-H | [CH2]CC(N)C(=O)OCF + [H] (hydrogen atom) | 4.400 |
| N-H | CCC([NH])C(=O)OCF + [H] (hydrogen atom) | 4.403 |
| C-H | CCC(N)C(=O)O[CH]F + [H] (hydrogen atom) | 4.413 |
| C-F | [CH2]OC(=O)C(N)CC + [F] (fluorine atom) | 4.988 |

### CCC(N)C(=O)OCN(C)C

| bond | radicals formed | bond dissociation enthalpy (eV) |
| --- | --- | --- |
| C-C | [CH2]C (ethyl radical) + CN(C)COC(=O)[CH]N | 3.056 |
| C-H | CC[C](N)C(=O)OCN(C)C + [H] (hydrogen atom) | 3.439 |
| C-N | CC[CH]C(=O)OCN(C)C + [NH2] (amino radical) | 3.496 |
| C-N | CCC(N)C(=O)OC[N]C + [CH3] (methyl radical) | 3.527 |
| C-N | [CH2]OC(=O)C(N)CC + C[N]C | 3.620 |
| C-C | CC[CH]N + CN(C)CO[C]=O | 3.671 |
| C-C | [CH3] (methyl radical) + [CH2]C(N)C(=O)OCN(C)C | 3.900 |
| C-H | [CH2]N(C)COC(=O)C(N)CC + [H] (hydrogen atom) | 4.094 |
| C-H | CCC(N)C(=O)O[CH]N(C)C + [H] (hydrogen atom) | 4.158 |
| C-O | CCC(N)[C]=O + CN(C)C[O] | 4.291 |
| C-H | C[CH]C(N)C(=O)OCN(C)C + [H] (hydrogen atom) | 4.297 |
| N-H | CCC([NH])C(=O)OCN(C)C + [H] (hydrogen atom) | 4.353 |
| C-H | [CH2]CC(N)C(=O)OCN(C)C + [H] (hydrogen atom) | 4.395 |

### CCC(N)C(=O)OCS

| bond | radicals formed | bond dissociation enthalpy (eV) |
| --- | --- | --- |
| C-C | [CH2]C (ethyl radical) + N[CH]C(=O)OCS | 3.020 |
| C-S | [CH2]OC(=O)C(N)CC + [SH] (sulfanyl radical) | 3.233 |
| C-N | CC[CH]C(=O)OCS + [NH2] (amino radical) | 3.479 |
| C-H | CC[C](N)C(=O)OCS + [H] (hydrogen atom) | 3.518 |
| S-H | CCC(N)C(=O)OC[S] + [H] (hydrogen atom) | 3.797 |
| C-C | CC[CH]N + O=[C]OCS | 3.805 |
| C-C | [CH3] (methyl radical) + [CH2]C(N)C(=O)OCS | 3.916 |
| C-H | CCC(N)C(=O)O[CH]S + [H] (hydrogen atom) | 4.198 |
| C-O | CCC(N)[C]=O + [O]CS | 4.283 |
| C-H | C[CH]C(N)C(=O)OCS + [H] (hydrogen atom) | 4.320 |
| N-H | CCC([NH])C(=O)OCS + [H] (hydrogen atom) | 4.390 |
| C-H | [CH2]CC(N)C(=O)OCS + [H] (hydrogen atom) | 4.437 |

### CCC(N)C(=O)OCSC

| bond | radicals formed | bond dissociation enthalpy (eV) |
| --- | --- | --- |
| C-C | [CH2]C (ethyl radical) + CSCOC(=O)[CH]N | 3.093 |
| C-S | [CH2]OC(=O)C(N)CC + C[S] | 3.154 |
| C-S | CCC(N)C(=O)OC[S] + [CH3] (methyl radical) | 3.209 |
| C-H | CC[C](N)C(=O)OCSC + [H] (hydrogen atom) | 3.485 |
| C-N | CC[CH]C(=O)OCSC + [NH2] (amino radical) | 3.517 |
| C-C | CC[CH]N + CSCO[C]=O | 3.793 |
| C-C | [CH3] (methyl radical) + [CH2]C(N)C(=O)OCSC | 3.942 |
| C-H | [CH2]SCOC(=O)C(N)CC + [H] (hydrogen atom) | 4.115 |
| C-H | CCC(N)C(=O)O[CH]SC + [H] (hydrogen atom) | 4.124 |
| C-O | CCC(N)[C]=O + CSC[O] | 4.214 |
| C-H | C[CH]C(N)C(=O)OCSC + [H] (hydrogen atom) | 4.344 |
| N-H | CCC([NH])C(=O)OCSC + [H] (hydrogen atom) | 4.374 |
| C-H | [CH2]CC(N)C(=O)OCSC + [H] (hydrogen atom) | 4.388 |

### CCC(N)C(=O)OCc1ccccc1

| bond | radicals formed | bond dissociation enthalpy (eV) |
| --- | --- | --- |
| C-C | [CH2]C (ethyl radical) + N[CH]C(=O)OCc1ccccc1 | 3.069 |
| C-H | CC[C](N)C(=O)OCc1ccccc1 + [H] (hydrogen atom) | 3.477 |
| C-N | CC[CH]C(=O)OCc1ccccc1 + [NH2] (amino radical) | 3.511 |
| C-H | CCC(N)C(=O)O[CH]c1ccccc1 + [H] (hydrogen atom) | 3.761 |
| C-C | CC[CH]N + O=[C]OCc1ccccc1 | 3.782 |
| C-C | [CH3] (methyl radical) + [CH2]C(N)C(=O)OCc1ccccc1 | 3.930 |
| C-H | C[CH]C(N)C(=O)OCc1ccccc1 + [H] (hydrogen atom) | 4.317 |
| C-O | CCC(N)[C]=O + [O]Cc1ccccc1 | 4.333 |
| N-H | CCC([NH])C(=O)OCc1ccccc1 + [H] (hydrogen atom) | 4.359 |
| C-H | [CH2]CC(N)C(=O)OCc1ccccc1 + [H] (hydrogen atom) | 4.417 |
| C-C | [CH2]OC(=O)C(N)CC + [c]1ccccc1 (phenyl radical) | 4.439 |
| C-H | CCC(N)C(=O)OCc1c[c]ccc1 + [H] (hydrogen atom) | 4.890 |
| C-H | CCC(N)C(=O)OCc1cc[c]cc1 + [H] (hydrogen atom) | 4.891 |
| C-H | CCC(N)C(=O)OCc1[c]cccc1 + [H] (hydrogen atom) | 4.898 |